# Computed conformers (isolated molecules, atoms numbered as in the SMILES, hydrogens last, ±0.1 kcal/mol)

## NC[C@@H](C=O)/C=C/Cc1ccccc1

conformer: shape | ΔE (kcal/mol)
- 1: H15-N1-C2-C3 -76°; N1-C2-C3-C4 63°; C2-C3-C4-O5 8°; C2-C3-C6-C7 126°; C6-C7-C8-C9 -1° | 0.00
- 2: H15-N1-C2-C3 -166°; N1-C2-C3-C4 -65°; C2-C3-C4-O5 -2°; C2-C3-C6-C7 131°; C6-C7-C8-C9 116° | 0.28
- 3: H15-N1-C2-C3 77°; N1-C2-C3-C4 -65°; C2-C3-C4-O5 -2°; C2-C3-C6-C7 132°; C6-C7-C8-C9 -1° | 0.55
- 4: H15-N1-C2-C3 -60°; N1-C2-C3-C4 62°; C2-C3-C4-O5 9°; C2-C3-C6-C7 125°; C6-C7-C8-C9 120° | 0.88
- 5: H15-N1-C2-C3 -66°; N1-C2-C3-C4 173°; C2-C3-C4-O5 6°; C2-C3-C6-C7 113°; C6-C7-C8-C9 115° | 1.27

## NC[C@@H](C=O)/C=C\Cc1ccccc1

- 1: H15-N1-C2-C3 -167°; N1-C2-C3-C4 -64°; C2-C3-C4-O5 -4°; C2-C3-C6-C7 139°; C6-C7-C8-C9 69° | 0.00
- 2: H15-N1-C2-C3 64°; N1-C2-C3-C4 170°; C2-C3-C4-O5 117°; C2-C3-C6-C7 103°; C6-C7-C8-C9 -128° | 0.46
- 3: H15-N1-C2-C3 -167°; N1-C2-C3-C4 -65°; C2-C3-C4-O5 -2°; C2-C3-C6-C7 127°; C6-C7-C8-C9 -63° | 0.78
- 4: H15-N1-C2-C3 58°; N1-C2-C3-C4 62°; C2-C3-C4-O5 9°; C2-C3-C6-C7 123°; C6-C7-C8-C9 118° | 0.88
- 5: H15-N1-C2-C3 -74°; N1-C2-C3-C4 65°; C2-C3-C4-O5 1°; C2-C3-C6-C7 -76°; C6-C7-C8-C9 124° | 1.11

## NC(=O)/C=C/C=C\c1ccc(F)cc1

- 1: H15-N1-C2-O3 169°; N1-C2-C4-C5 178°; C4-C5-C6-C7 -174°; C6-C7-C8-C9 37° | 0.00
- 2: H15-N1-C2-O3 158°; N1-C2-C4-C5 -15°; C4-C5-C6-C7 175°; C6-C7-C8-C9 141° | 1.24
- 3: H15-N1-C2-O3 -10°; N1-C2-C4-C5 14°; C4-C5-C6-C7 174°; C6-C7-C8-C9 140° | 1.56
- 4: H15-N1-C2-O3 174°; N1-C2-C4-C5 179°; C4-C5-C6-C7 38°; C6-C7-C8-C9 -137° | 3.64
- 5: H15-N1-C2-O3 178°; N1-C2-C4-C5 -179°; C4-C5-C6-C7 -39°; C6-C7-C8-C9 139° | 3.65

## NC(=O)/C=C\C=C\c1ccc(F)cc1

- 1: H15-N1-C2-O3 170°; N1-C2-C4-C5 178°; C4-C5-C6-C7 -180°; C6-C7-C8-C9 2° | 0.00
- 2: H15-N1-C2-O3 -158°; N1-C2-C4-C5 37°; C4-C5-C6-C7 -176°; C6-C7-C8-C9 -172° | 2.60
- 3: H15-N1-C2-O3 167°; N1-C2-C4-C5 52°; C4-C5-C6-C7 38°; C6-C7-C8-C9 6° | 6.01
- 4: H15-N1-C2-O3 -166°; N1-C2-C4-C5 -45°; C4-C5-C6-C7 -39°; C6-C7-C8-C9 177° | 6.04